# Tautomers (calculated, gas phase, 298.15 K, machine-learned potential, ±1.5 kJ/mol)

tautomer A,tautomer B,ΔH (A to B) (kJ/mol),ΔG (A to B) (kJ/mol)
O=C(O)C1C=Nc2cc(Br)ccc21,O=C(O)c1c[nH]c2cc(Br)ccc12,-72,-71
OC(O)=C1C=Nc2cc(Br)ccc21,O=C(O)c1c[nH]c2cc(Br)ccc12,-121,-120
CC(O)=C1c2cccnc2CCC1(F)Cl,CC(=O)C1c2cccnc2CCC1(F)Cl,-29,-31
C=C(O)C1c2cccnc2CCC1(F)Cl,CC(=O)C1c2cccnc2CCC1(F)Cl,-48,-50
C=CN1CCC(=CO)CC1,C=CN1CCC(C=O)CC1,-33,-33
N=C(O)C(O)OCO,NC(O)C(=O)OCO,-47,-47
NC(=O)C(O)OCO,NC(O)C(=O)OCO,8,9
NC(O)=C(O)OCO,NC(O)C(=O)OCO,-106,-104
C=C(O)OC=Cc1cccc(N)c1,CC(=O)OC=Cc1cccc(N)c1,-108,-111
NC(=O)CC(=O)CBr,NC(=O)CC(O)=CBr,30,31
NC(O)=CC(O)=CBr,NC(=O)CC(O)=CBr,-65,-66
NC(=O)C=C(O)CBr,NC(=O)CC(O)=CBr,37,36
N=C(O)CC(=O)CBr,NC(=O)CC(O)=CBr,-26,-25